# Calculated isomers (isolated molecules, 298.15 K)

## C16H22F2 (±1.2 kJ/mol)

isomer: relative enthalpy (kJ/mol)
C[C@@H]1CCC[C@@H]1CCCc1cccc(C(F)F)c1: 5
C[C@@H]1CCC[C@H]1CCCc1cccc(C(F)F)c1: 0

## C9H13BrO (±0.9 kJ/mol)

C=C[C@@H](Br)C[C@@H](C=C)C(C)=O: 2
C=C[C@@H](Br)C[C@H](C=C)C(C)=O: 0

## C13H15NO2 (±3 kJ/mol)

COc1oc(Cc2ccccc2)cc1CN: 191
CC(=O)Nc1ccc2cc(C(C)C)oc2c1: 25
CC(C)(C)c1ccc2cc(C(N)=O)oc2c1: 13
CC(C)(C)c1cc2ccc(C(N)=O)cc2o1: 0

## C12H18N4O2S2 (±1.3 kJ/mol)

CS[C@@H]1C[C@@H](S(C)(=O)=O)CC[C@@H]1/N=N/c1cccnn1: 1
CS[C@@H]1C[C@@H](S(C)(=O)=O)CC[C@H]1/N=N/c1cccnn1: 1
CS[C@@H]1C[C@H](S(C)(=O)=O)CC[C@@H]1/N=N/c1cccnn1: 0

## C9H10ClN (±0.9 kJ/mol)

ClC[C@@H]1N[C@H]1c1ccccc1: 4
ClC[C@@H]1N[C@@H]1c1ccccc1: 0

## C8H10O (±0.8 kJ/mol)

C=C/C=C(/O)CC#CC: 5
C=C/C=C(\O)CC#CC: 0

## C11H12N2O2 (±1 kJ/mol)

N[C@@H]1C(=O)NC(=O)[C@@H]1Cc1ccccc1: 9
N[C@@H]1C(=O)NC(=O)[C@H]1Cc1ccccc1: 0

## C15H20 (±1 kJ/mol)

C=C[C@@H]1CCC[C@@H](Cc2ccccc2)C1: 6
C=C[C@@H]1CCC[C@H](Cc2ccccc2)C1: 0